**Bond lengths and angles of CO[C@@H]1Cc2cccc(O)c2C[C@@H]1C(=O)Nc1nnco1 (calculated, gas phase, atoms numbered as in the SMILES, hydrogens last)**

{"bond": "C1-O2", "length_angstrom": 1.416}
{"bond": "O2-C3", "length_angstrom": 1.421}
{"bond": "C3-C4", "length_angstrom": 1.520}
{"bond": "C4-C5", "length_angstrom": 1.511}
{"bond": "C5:C6", "length_angstrom": 1.397}
{"bond": "C6:C7", "length_angstrom": 1.385}
{"bond": "C7:C8", "length_angstrom": 1.391}
{"bond": "C8:C9", "length_angstrom": 1.386}
{"bond": "C9-O10", "length_angstrom": 1.366}
{"bond": "C9:C11", "length_angstrom": 1.399}
{"bond": "C11-C12", "length_angstrom": 1.507}
{"bond": "C12-C13", "length_angstrom": 1.522}
{"bond": "C13-C14", "length_angstrom": 1.529}
{"bond": "C14=O15", "length_angstrom": 1.208}
{"bond": "C14-N16", "length_angstrom": 1.386}
{"bond": "N16-C17", "length_angstrom": 1.371}
{"bond": "C17:N18", "length_angstrom": 1.292}
{"bond": "N18:N19", "length_angstrom": 1.403}
{"bond": "N19:C20", "length_angstrom": 1.283}
{"bond": "C20:O21", "length_angstrom": 1.360}
{"bond": "C13-C3", "length_angstrom": 1.528}
{"bond": "O21:C17", "length_angstrom": 1.345}
{"bond": "C11:C5", "length_angstrom": 1.394}

{"angle": "C1-O2-C3", "value_degrees": 114.0}
{"angle": "O2-C3-C4", "value_degrees": 113.3}
{"angle": "O2-C3-C13", "value_degrees": 108.5}
{"angle": "C4-C3-C13", "value_degrees": 109.9}
{"angle": "C3-C4-C5", "value_degrees": 111.5}
{"angle": "C4-C5-C6", "value_degrees": 119.0}
{"angle": "C4-C5-C11", "value_degrees": 120.8}
{"angle": "C6-C5-C11", "value_degrees": 120.2}
{"angle": "C5-C6-C7", "value_degrees": 120.5}
{"angle": "C6-C7-C8", "value_degrees": 120.0}
{"angle": "C7-C8-C9", "value_degrees": 119.4}
{"angle": "C8-C9-O10", "value_degrees": 122.1}
{"angle": "C8-C9-C11", "value_degrees": 121.6}
{"angle": "O10-C9-C11", "value_degrees": 116.3}